Bond lengths and angles, computed (gas phase, atoms numbered as in the SMILES, hydrogens last):

CC(C)[C@@H]1C[C@]1(CCO)/C(C#N)=C/[N+](=O)[O-]

bond: length (Å)
C1-C2: 1.525
C2-C3: 1.526
C2-C4: 1.512
C4-C5: 1.503
C5-C6: 1.507
C6-C7: 1.520
C7-C8: 1.523
C8-O9: 1.416
C6-C10: 1.496
C10-C11: 1.436
C11#N12: 1.159
C10=C13: 1.337
C13-N14: 1.451
N14=O15: 1.221
N14-O16: 1.225
C6-C4: 1.514
C1-H17: 1.091
C1-H18: 1.090
C1-H19: 1.088
C2-H20: 1.096
C3-H21: 1.091
C3-H22: 1.089
C3-H23: 1.089
C4-H24: 1.084
C5-H25: 1.080
C5-H26: 1.082
C7-H27: 1.092
C7-H28: 1.095
C8-H29: 1.090
C8-H30: 1.092
O9-H31: 0.960
C13-H32: 1.076

angle: value (degrees)
C1-C2-C3: 110.2
C1-C2-C4: 111.2
C3-C2-C4: 109.7
C2-C4-C5: 119.4
C2-C4-C6: 124.0
C5-C4-C6: 59.9
C4-C5-C6: 60.4
C5-C6-C7: 116.1
C5-C6-C10: 117.9
C5-C6-C4: 59.7
C7-C6-C10: 115.3
C7-C6-C4: 117.5
C10-C6-C4: 119.1
C6-C7-C8: 116.5

CC(C)[C@@H]1C[C@@H]1[C@@](C)(CBr)CC(F)F

bond: length (Å)
C1-C2: 1.526
C2-C3: 1.524
C2-C4: 1.513
C4-C5: 1.503
C5-C6: 1.502
C6-C7: 1.524
C7-C8: 1.527
C7-C9: 1.532
C9-Br10: 1.950
C7-C11: 1.548
C11-C12: 1.505
C12-F13: 1.364
C12-F14: 1.361
C6-C4: 1.516
C1-H15: 1.092
C1-H16: 1.090
C1-H17: 1.089
C2-H18: 1.090
C3-H19: 1.089
C3-H20: 1.092
C3-H21: 1.090
C4-H22: 1.086
C5-H23: 1.080
C5-H24: 1.081
C6-H25: 1.086
C8-H26: 1.091
C8-H27: 1.087
C8-H28: 1.089
C9-H29: 1.087
C9-H30: 1.083
C11-H31: 1.093
C11-H32: 1.090
C12-H33: 1.088

angle: value (degrees)
C1-C2-C3: 110.2
C1-C2-C4: 108.6
C3-C2-C4: 112.2
C2-C4-C5: 119.8
C2-C4-C6: 128.1
C5-C4-C6: 59.7
C4-C5-C6: 60.6
C5-C6-C7: 125.6
C5-C6-C4: 59.7
C7-C6-C4: 129.5
C6-C7-C8: 115.2
C6-C7-C9: 108.2
C6-C7-C11: 105.7
C8-C7-C9: 110.1

CC(C)[C@@H]1C[C@@H]1[C@](C)(CBr)CC(F)F

bond: length (Å)
C1-C2: 1.527
C2-C3: 1.524
C2-C4: 1.512
C4-C5: 1.505
C5-C6: 1.504
C6-C7: 1.529
C7-C8: 1.527
C7-C9: 1.528
C9-Br10: 1.954
C7-C11: 1.542
C11-C12: 1.505
C12-F13: 1.365
C12-F14: 1.361
C6-C4: 1.515
C1-H15: 1.090
C1-H16: 1.090
C1-H17: 1.092
C2-H18: 1.090
C3-H19: 1.090
C3-H20: 1.092
C3-H21: 1.089
C4-H22: 1.086
C5-H23: 1.082
C5-H24: 1.080
C6-H25: 1.082
C8-H26: 1.089
C8-H27: 1.089
C8-H28: 1.087
C9-H29: 1.085
C9-H30: 1.086
C11-H31: 1.090
C11-H32: 1.091
C12-H33: 1.089

angle: value (degrees)
C1-C2-C3: 110.2
C1-C2-C4: 108.7
C3-C2-C4: 111.9
C2-C4-C5: 120.2
C2-C4-C6: 128.9
C5-C4-C6: 59.7
C4-C5-C6: 60.5
C5-C6-C7: 123.5
C5-C6-C4: 59.8
C7-C6-C4: 130.4
C6-C7-C8: 114.4
C6-C7-C9: 104.9
C6-C7-C11: 109.0
C8-C7-C9: 109.8

CC(C)[C@@H]1C[C@@H]1Oc1ccc2c(c1)CC2

bond: length (Å)
C1-C2: 1.524
C2-C3: 1.524
C2-C4: 1.509
C4-C5: 1.511
C5-C6: 1.501
C6-O7: 1.397
O7-C8: 1.369
C8:C9: 1.402
C9:C10: 1.392
C10:C11: 1.387
C11:C12: 1.384
C12:C13: 1.387
C12-C14: 1.518
C14-C15: 1.574
C6-C4: 1.491
C13:C8: 1.398
C15-C11: 1.518
C1-H16: 1.090
C1-H17: 1.089
C1-H18: 1.092
C2-H19: 1.092
C3-H20: 1.092
C3-H21: 1.090
C3-H22: 1.090
C4-H23: 1.084
C5-H24: 1.080
C5-H25: 1.081
C6-H26: 1.084
C9-H27: 1.081
C10-H28: 1.081
C13-H29: 1.079
C14-H30: 1.089
C14-H31: 1.089
C15-H32: 1.089
C15-H33: 1.089

angle: value (degrees)
C1-C2-C3: 111.3
C1-C2-C4: 110.4
C3-C2-C4: 110.1
C2-C4-C5: 120.0
C2-C4-C6: 120.7
C5-C4-C6: 60.0
C4-C5-C6: 59.4
C5-C6-O7: 118.7
C5-C6-C4: 60.6
O7-C6-C4: 115.7
C6-O7-C8: 116.9
O7-C8-C9: 114.5
O7-C8-C13: 123.5
C9-C8-C13: 122.0

CC(C)[C@@H]1C[C@H]1Oc1ccc2c(c1)CC2

bond: length (Å)
C1-C2: 1.524
C2-C3: 1.524
C2-C4: 1.508
C4-C5: 1.511
C5-C6: 1.502
C6-O7: 1.397
O7-C8: 1.370
C8:C9: 1.402
C9:C10: 1.392
C10:C11: 1.387
C11:C12: 1.384
C12:C13: 1.387
C12-C14: 1.518
C14-C15: 1.574
C6-C4: 1.484
C13:C8: 1.398
C15-C11: 1.518
C1-H16: 1.090
C1-H17: 1.090
C1-H18: 1.091
C2-H19: 1.095
C3-H20: 1.091
C3-H21: 1.090
C3-H22: 1.090
C4-H23: 1.084
C5-H24: 1.082
C5-H25: 1.080
C6-H26: 1.085
C9-H27: 1.081
C10-H28: 1.081
C13-H29: 1.079
C14-H30: 1.089
C14-H31: 1.089
C15-H32: 1.089
C15-H33: 1.089

angle: value (degrees)
C1-C2-C3: 111.2
C1-C2-C4: 110.5
C3-C2-C4: 110.7
C2-C4-C5: 120.1
C2-C4-C6: 119.7
C5-C4-C6: 60.2
C4-C5-C6: 59.0
C5-C6-O7: 118.4
C5-C6-C4: 60.8
O7-C6-C4: 115.9
C6-O7-C8: 116.6
O7-C8-C9: 114.6
O7-C8-C13: 123.5
C9-C8-C13: 122.0

CC(C)[C@@H]1C[C@@H]1S(=O)(=O)c1ccnc2c1CCC2

bond: length (Å)
C1-C2: 1.525
C2-C3: 1.526
C2-C4: 1.512
C4-C5: 1.493
C5-C6: 1.511
C6-S7: 1.756
S7=O8: 1.435
S7=O9: 1.433
S7-C10: 1.770
C10:C11: 1.392
C11:C12: 1.390
C12:N13: 1.340
N13:C14: 1.328
C14:C15: 1.399
C15-C16: 1.504
C16-C17: 1.542
C17-C18: 1.537
C6-C4: 1.514
C15:C10: 1.385
C18-C14: 1.504
C1-H19: 1.089
C1-H20: 1.092
C1-H21: 1.090
C2-H22: 1.091
C3-H23: 1.090
C3-H24: 1.090
C3-H25: 1.092
C4-H26: 1.085
C5-H27: 1.079
C5-H28: 1.081
C6-H29: 1.080
C11-H30: 1.080
C12-H31: 1.082
C16-H32: 1.088
C16-H33: 1.095
C17-H34: 1.090
C17-H35: 1.087
C18-H36: 1.087
C18-H37: 1.093

angle: value (degrees)
C1-C2-C3: 110.5
C1-C2-C4: 109.5
C3-C2-C4: 110.2
C2-C4-C5: 122.1
C2-C4-C6: 124.6
C5-C4-C6: 60.3
C4-C5-C6: 60.5
C5-C6-S7: 116.6
C5-C6-C4: 59.2
S7-C6-C4: 124.3
C6-S7-O8: 109.3
C6-S7-O9: 106.8
C6-S7-C10: 104.4
O8-S7-O9: 120.3